Calculated isomers (gas phase, 298.15 K):

C7H5BrN2O (±2 kJ/mol)

isomer: relative enthalpy (kJ/mol)
Oc1nc2ccc(Br)cc2[nH]1: 0.0
Oc1ccc2nc(Br)[nH]c2c1: 35.8
Brc1cc(-c2ccco2)[nH]n1: 170.6
Brc1cc(-c2ccco2)n[nH]1: 175.3

C13H18O3 (±3 kJ/mol)

Cc1ccc(C[C@@H](C)OC(=O)CCO)cc1: 0.0
Cc1ccc(CC(=O)C[C@@H](O)CCO)cc1: 58.7
O=C(CCc1ccccc1)C[C@@H](O)CCO: 61.4
COCC(=O)O[C@@H](C)CCc1ccccc1: 71.1
COC(CC(C)=O)(OC)c1ccc(C)cc1: 110.1
COC(Cc1ccc(C)cc1)(OC)C(C)=O: 119.9
COC(CC(C)=O)(Cc1ccccc1)OC: 120.0
C[C@@H](Cc1ccco1)OC(=O)CC1CCC1: 146.2
O[C@@H](COc1ccccc1)[C@@H](O)C1CCC1: 174.2
COc1ccc(C[C@@H](O)[C@H](O)C2CC2)cc1: 181.7
C=CCC(OC)(OC)c1ccc(OC)cc1: 222.8
COC(Cc1ccc(C)cc1)(OC)[C@@H]1CO1: 235.7

C16H21NO4 (±1.3 kJ/mol)

CO[C@@H]1COC[C@@H](CCCc2ccco2)Cc2ocnc21: 0.0
CO[C@@H]1COC[C@H](CCCc2ccco2)Cc2ocnc21: 6.1

C16H16 (±1.1 kJ/mol)

C#CC[C@H]1C=C[C@@H](c2ccc(C)cc2)C=C1: 0.0
C#CC[C@H]1C=C[C@H](c2ccc(C)cc2)C=C1: 0.1

C8H9ClO (±0.8 kJ/mol)

C=C/C=C(\Cl)C(=O)C1CC1: 0.0
C=C/C=C(/Cl)C(=O)C1CC1: 10.3

C14H24BrN3O (±1.2 kJ/mol)

CC(=O)[C@@H]1CN[C@@H]2[C@@H](N)CN[C@@]23CCCCC[C@]13Br: 0.0
CC(=O)[C@@H]1CN[C@@H]2[C@H](N)CN[C@@]23CCCCC[C@@]13Br: 2.3
CC(=O)[C@@H]1CN[C@@H]2[C@H](N)CN[C@@]23CCCCC[C@]13Br: 3.0
CC(=O)[C@@H]1CN[C@@H]2[C@H](N)CN[C@]23CCCCC[C@@]13Br: 86.2